# Calculated geometry of CC(=O)Nc1cc(C2CC2)oc1C(N)=O, C10H12N2O3 (gas phase, Å, at the energy minimum)

27
C10H12N2O3
C -1.4418 2.2975 3.7356
C -1.5759 1.5639 2.4256
O -2.6494 1.3073 1.9172
N -0.3797 1.1862 1.8742
C -0.2322 0.4608 0.7088
C -1.2158 -0.0491 -0.1924
C -0.5217 -0.6861 -1.1764
C -0.9650 -1.4012 -2.3724
C -0.1368 -1.3415 -3.6324
C -0.2028 -2.6141 -2.8470
O 0.8169 -0.6127 -0.9579
C 0.9862 0.0961 0.2064
C 2.3075 0.3645 0.7361
N 3.3547 -0.1295 0.0341
O 2.4422 1.0043 1.7784
H -2.3332 2.8954 3.8921
H -1.3653 1.5682 4.5417
H -0.5566 2.9296 3.7617
H 0.4964 1.4241 2.3224
H -2.2803 0.0530 -0.1079
H -2.0379 -1.4172 -2.4885
H -0.6687 -1.2894 -4.5693
H 0.7768 -0.7694 -3.5830
H -0.7794 -3.4334 -3.2468
H 0.6664 -2.8931 -2.2718
H 4.2811 0.0824 0.3528
H 3.2144 -0.5967 -0.8411

Rotational constants (GHz): 0.855, 0.410, 0.284